Reaction enthalpies from bond strengths, computed (isolated molecules, 298.15 K, bond dissociation enthalpies in kcal/mol, machine-learned potential, ±0.5 kcal/mol):

COc1ncc(C(N)=O)cn1 + Br → COc1ncc(Br)cn1 + NC=O
Broken: C-C in COc1ncc(C(N)=O)cn1 103.1, Br-H in Br 87.2
Formed: C-Br in COc1ncc(Br)cn1 83.1, C-H in NC=O 93.8
ΔH = 190.3 - 176.9 = 13.4 kcal/mol

N#CC=CC#N + C → CC=CC#N + C#N
Broken: C-C in N#CC=CC#N 130.5, C-H in C 104.7
Formed: C-C in CC=CC#N 105.8, C-H in C#N 126.3
ΔH = 235.2 - 232.1 = 3.1 kcal/mol

Fc1ccc(Br)s1 + Br → BrBr + Fc1cccs1
Broken: Br-C in Fc1ccc(Br)s1 83.3, Br-H in Br 87.2
Formed: Br-Br in BrBr 46.0, C-H in Fc1cccs1 118.0
ΔH = 170.5 - 164.0 = 6.5 kcal/mol

O=[N+]([O-])c1ncc(F)cn1 + [H][H] → Fc1cncnc1 + O=[NH+][O-]
Broken: C-N in O=[N+]([O-])c1ncc(F)cn1 63.6, H-H in [H][H] 104.1
Formed: C-H in Fc1cncnc1 110.3, N-H in O=[NH+][O-] 70.4
ΔH = 167.7 - 180.7 = -13.0 kcal/mol